# Computed enthalpies of homolysis (gas phase, 298.15 K, ±0.02 eV)

## CC(=O)Oc1coc(C(C)(C)C)n1

bond	radicals formed	enthalpy of homolysis (eV)
C-O	acetyl radical (C[C]=O) + CC(C)(C)c1nc([O])co1	3.047
C-C	C[C](C)c1nc(OC(C)=O)co1 + methyl radical ([CH3])	3.223
C-C	methyl radical ([CH3]) + CC(C)(C)c1nc(O[C]=O)co1	4.161
C-H	[CH2]C(=O)Oc1coc(C(C)(C)C)n1 + hydrogen atom ([H])	4.253
C-H	[CH2]C(C)(C)c1nc(OC(C)=O)co1 + hydrogen atom ([H])	4.460
C-O	CC([O])=O + CC(C)(C)c1n[c]co1	4.611
C-C	CC(=O)Oc1co[c]n1 + tert-butyl radical (C[C](C)C)	4.806
C-H	CC(=O)Oc1[c]oc(C(C)(C)C)n1 + hydrogen atom ([H])	5.317

## Sc1cc(-c2ccccc2)on1

bond	radicals formed	enthalpy of homolysis (eV)
S-H	[S]c1cc(-c2ccccc2)on1 + hydrogen atom ([H])	3.656
C-S	sulfanyl radical ([SH]) + [c]1cc(-c2ccccc2)on1	3.995
C-H	Sc1cc(-c2[c]cccc2)on1 + hydrogen atom ([H])	4.898
C-H	Sc1cc(-c2c[c]ccc2)on1 + hydrogen atom ([H])	4.902
C-H	Sc1cc(-c2cc[c]cc2)on1 + hydrogen atom ([H])	4.905
C-H	Sc1[c]c(-c2ccccc2)on1 + hydrogen atom ([H])	5.266
C-C	Sc1c[c]on1 + phenyl radical ([c]1ccccc1)	5.480

## CC(=O)CCOC(=S)CC(F)F

bond	radicals formed	enthalpy of homolysis (eV)
C-O	[CH2]CC(C)=O + [O]C(=S)CC(F)F	2.871
C-C	[CH2]C(=S)OCCC(C)=O + F[CH]F	3.656
C-C	[CH2]C(C)=O + [CH2]OC(=S)CC(F)F	3.672
C-C	acetyl radical (C[C]=O) + [CH2]COC(=S)CC(F)F	3.675
C-C	methyl radical ([CH3]) + O=[C]CCOC(=S)CC(F)F	3.736
C-C	CC(=O)CCO[C]=S + [CH2]C(F)F	3.940
C-H	CC(=O)CCOC(=S)[CH]C(F)F + hydrogen atom ([H])	3.995
C-H	CC(=O)[CH]COC(=S)CC(F)F + hydrogen atom ([H])	4.096
C-O	CC(=O)CC[O] + FC(F)C[C]=S	4.178
C-H	[CH2]C(=O)CCOC(=S)CC(F)F + hydrogen atom ([H])	4.192
C-H	CC(=O)C[CH]OC(=S)CC(F)F + hydrogen atom ([H])	4.307
C-H	CC(=O)CCOC(=S)C[C](F)F + hydrogen atom ([H])	4.449
C-F	CC(=O)CCOC(=S)C[CH]F + fluorine atom ([F])	5.277

## C=C(C)C1NC1c1ccco1

bond	radicals formed	enthalpy of homolysis (eV)
C-H	[CH2]C(=C)C1NC1c1ccco1 + hydrogen atom ([H])	3.831
C-H	C=C(C)[C]1NC1c1ccco1 + hydrogen atom ([H])	4.146
N-H	C=C(C)C1[N]C1c1ccco1 + hydrogen atom ([H])	4.190
C-H	C=C(C)C1N[C]1c1ccco1 + hydrogen atom ([H])	4.247
C-C	C=[C]C1NC1c1ccco1 + methyl radical ([CH3])	4.356
C-C	C=[C]C + [CH]1NC1c1ccco1	4.574
C-H	[CH]=C(C)C1NC1c1ccco1 + hydrogen atom ([H])	4.889
C-C	C=C(C)C1[CH]N1 + [c]1ccco1	5.182
C-H	C=C(C)C1NC1c1c[c]co1 + hydrogen atom ([H])	5.199
C-H	C=C(C)C1NC1c1cc[c]o1 + hydrogen atom ([H])	5.205
C-H	C=C(C)C1NC1c1[c]cco1 + hydrogen atom ([H])	5.216

## C#CCC1OC1CN

bond	radicals formed	enthalpy of homolysis (eV)
C-N	C#CCC1OC1[CH2] + amino radical ([NH2])	3.638
C-C	C#C[CH2] + NCC1[CH]O1	3.669
C-H	C#C[CH]C1OC1CN + hydrogen atom ([H])	3.792
C-H	C#CCC1OC1[CH]N + hydrogen atom ([H])	3.850
C-C	C#CCC1[CH]O1 + [CH2]N	3.897
N-H	C#CCC1OC1C[NH] + hydrogen atom ([H])	4.372
C-H	C#CCC1O[C]1CN + hydrogen atom ([H])	4.479
C-H	C#CC[C]1OC1CN + hydrogen atom ([H])	4.491
C-C	[C]#C + [CH2]C1OC1CN	5.294
C-H	[C]#CCC1OC1CN + hydrogen atom ([H])	5.785

## O=CCCCl

bond	radicals formed	enthalpy of homolysis (eV)
C-C	[CH2]C=O + [CH2]Cl	3.522
C-C	formyl radical ([CH]=O) + [CH2]CCl	3.585
C-Cl	[CH2]CC=O + chlorine atom ([Cl])	3.638
C-H	O=[C]CCCl + hydrogen atom ([H])	3.887
C-H	O=C[CH]CCl + hydrogen atom ([H])	3.997
C-H	O=CC[CH]Cl + hydrogen atom ([H])	4.255

## OB(O)C=CCBr

bond	radicals formed	enthalpy of homolysis (eV)
C-Br	[CH2]C=CB(O)O + bromine atom ([Br])	2.362
C-H	OB(O)C=C[CH]Br + hydrogen atom ([H])	3.621
C-C	[CH]=CB(O)O + [CH2]Br	4.270
C-H	OB(O)C=[C]CBr + hydrogen atom ([H])	4.535
C-H	OB(O)[C]=CCBr + hydrogen atom ([H])	4.536
O-H	[O]B(O)C=CCBr + hydrogen atom ([H])	4.995
C-B	O[B]O + [CH]=CCBr	5.053
B-O	hydroxyl radical ([OH]) + O[B]C=CCBr	6.414

## NCC=C=CC1CCC1

bond	radicals formed	enthalpy of homolysis (eV)
C-C	[CH2]N + [CH]=C=CC1CCC1	3.117
C-N	amino radical ([NH2]) + [CH2]C=C=CC1CCC1	3.184
C-H	N[CH]C=C=CC1CCC1 + hydrogen atom ([H])	3.431
C-C	[CH]=C=CCN + [CH]1CCC1	3.502
C-H	NCC=C=C[C]1CCC1 + hydrogen atom ([H])	3.748
C-H	NCC=C=[C]C1CCC1 + hydrogen atom ([H])	3.811
C-H	NC[C]=C=CC1CCC1 + hydrogen atom ([H])	3.830
C-H	NCC=C=CC1C[CH]C1 + hydrogen atom ([H])	4.353
C-H	NCC=C=CC1[CH]CC1 + hydrogen atom ([H])	4.365
N-H	[NH]CC=C=CC1CCC1 + hydrogen atom ([H])	4.399